# Reaction energies, calculated (gas phase, 298.15 K, machine-learned potential, ±3 kJ/mol)

reaction: type | heat of reaction (kJ/mol) | Gibbs energy of reaction (kJ/mol)
Sc1nccc2n[nH]nc12 + nitric acid, O[N+](=O)[O-] ⇌ O=[N+]([O-])c1cc2n[nH]nc2c(S)n1 + water, O: nitration of the aromatic ring with nitric acid | -114.7 | -108.9
CC(=O)NC1CN(C=O)CCO1 + water, O ⇌ acetic acid, CC(=O)O + NC1CN(C=O)CCO1: hydrolysis of the C(=O)-N bond | 5.8 | -1.4